Enthalpies of isomers of C15H23NS2, calculated (isolated molecules, 298.15 K, machine-learned potential, ±1.2 kJ/mol):

isomer,relative enthalpy (kJ/mol)
CCSc1cccc(CS[C@H]2C[C@H](CC)CN2)c1,1
CCSc1cccc(CS[C@H]2C[C@@H](CC)CN2)c1,0